One bond to hydrogen stretched or pressed, computed positions (bohr) and forces (hartree/bohr, ±0.00018). Atoms in the order of the SMILES, hydrogens last

molecule,bond,relaxed length (bohr),length (bohr),"force on H, away from its neighbour (hartree/bohr)",energy above the relaxed shape (hartree)
C[S@](=O)CN,C1–H7,2.054,2.670,-0.0900,0.0374
C=C(C)[C@H](O)CC,C6–H16,2.062,1.816,0.1219,0.0132

# C[S@](=O)CN

{"atoms": ["C", "S", "O", "C", "N", "H", "H", "H", "H", "H", "H", "H"],
 "positions": [[2.279, -0.101, -2.032], [0.881, -2.232, 0.203], [-1.316, -3.411, -1.098], [-0.56, 0.169, 2.275], [-2.7, 1.402, 1.174], [3.805, 0.94, -1.126], [3.248, -1.599, -4.018], [0.838, 1.168, -2.77], [-1.144, -0.912, 3.927], [0.9, 1.506, 2.836], [-2.183, 2.642, -0.183], [-3.826, 0.085, 0.353]],
 "forces": [[0.027, -0.0435, -0.055], [0.0016, -0.0039, -0.0045], [0.0001, 0.0003, 0.0013], [0.0001, 0.0013, -0.0008], [-0.0003, 0.0006, 0.0], [0.0028, -0.0023, -0.0032], [-0.0327, 0.0507, 0.0668], [0.0014, -0.0028, -0.0047], [0.0002, -0.0003, -0.0002], [0.0001, 0.0002, 0.0002], [-0.0001, -0.0002, 0.0003], [-0.0002, -0.0001, -0.0002]]}

# C=C(C)[C@H](O)CC

{"atoms": ["C", "C", "C", "C", "O", "C", "C", "H", "H", "H", "H", "H", "H", "H", "H", "H", "H", "H", "H"],
 "positions": [[-1.158, 3.515, 1.602], [-1.321, 1.11, 0.863], [-2.366, -0.935, 2.522], [-0.473, 0.356, -1.753], [-2.562, -0.561, -3.195], [1.485, -1.741, -1.767], [3.883, -1.025, -0.357], [-0.385, 4.949, 0.366], [-1.778, 4.108, 3.459], [-3.815, -2.007, 1.526], [-0.889, -2.267, 3.064], [-3.18, -0.145, 4.238], [0.333, 2.024, -2.676], [-3.83, 0.736, -3.21], [1.907, -2.173, -3.737], [0.738, -3.235, -1.055], [5.276, -2.534, -0.465], [4.729, 0.676, -1.156], [3.504, -0.65, 1.633]],
 "forces": [[-0.0001, 0.0008, 0.0008], [0.0003, -0.0008, -0.0008], [-0.0005, 0.0005, 0.0003], [0.0013, 0.003, -0.0008], [-0.0005, -0.0005, -0.0002], [0.0468, 0.0947, -0.0463], [0.0011, 0.0017, -0.0008], [-0.0001, -0.0001, 0.0], [0.0001, -0.0001, -0.0004], [0.0, -0.0001, 0.0], [0.0003, -0.0002, 0.0], [0.0002, -0.0003, -0.0003], [-0.0004, 0.0003, 0.0001], [0.0001, -0.0002, 0.0001], [0.0009, 0.0018, -0.0008], [-0.0497, -0.1001, 0.0487], [0.0, -0.0001, 0.0], [0.0003, -0.0002, 0.0004], [-0.0002, 0.0, 0.0]]}